Bonds broken and formed (calculated, gas phase, 298.15 K, bond dissociation enthalpies in kcal/mol, ±0.6 kcal/mol):

C#CCCCCC(=O)OC + chlorine, ClCl → COC(=O)CCCl + C#CCCCl; broken C-C in C#CCCCCC(=O)OC 90.7, Cl-Cl in chlorine, ClCl 57.8; formed C-Cl in COC(=O)CCCl 84.3, C-Cl in C#CCCCl 85.2; ΔH 148.5 - 169.5 = -21.0 kcal/mol

CC(C)(C)c1ncc(C(F)(F)F)cn1 + hydrogen chloride, Cl → FC(F)(F)c1cnc(Cl)nc1 + isobutane, CC(C)C; broken C-C in CC(C)(C)c1ncc(C(F)(F)F)cn1 99.8, Cl-H in hydrogen chloride, Cl 103.0; formed C-Cl in FC(F)(F)c1cnc(Cl)nc1 93.5, C-H in isobutane, CC(C)C 96.8; ΔH 202.8 - 190.3 = 12.5 kcal/mol

CC(=O)Oc1ccnc(C(C)C)n1 + chlorine, ClCl → hydrogen chloride, Cl + CC(=O)Oc1ccnc(C(C)CCl)n1; broken H-C in CC(=O)Oc1ccnc(C(C)C)n1 102.4, Cl-Cl in chlorine, ClCl 57.8; formed H-Cl in hydrogen chloride, Cl 103.0, C-Cl in CC(=O)Oc1ccnc(C(C)CCl)n1 86.1; ΔH 160.2 - 189.1 = -28.9 kcal/mol